Calculated reaction thermochemistry (gas phase, 298.15 K, from a machine-learned potential, ±3 kJ/mol):

reaction	type	ΔH (kJ/mol)	Gibbs energy of reaction (kJ/mol)
CC(=O)NCC(=O)CO + O ⇌ CC(=O)NCC(O)(O)CO	hydration of the carbonyl group	-39	16
C=C(C)COP(=O)(O)O + C ⇌ C=C(C)C + COP(=O)(O)O	exchange of groups with methane	18	9
O=C(C=CCO)CBr + BrBr ⇌ O=C(CBr)C(Br)C(Br)CO	addition of bromine to the C=C bond	-107	-56